Distorted molecules: calculated positions (Å), displacements from the relaxed shape (Å), forces (meV/Å, ±9) and work on the way back, half of force times distance (meV); atoms in the order of the SMILES, hydrogens last

# C=CN(C)Cc1ccccc1

{"atoms": ["C", "C", "N", "C", "C", "C", "C", "C", "C", "C", "C", "H", "H", "H", "H", "H", "H", "H", "H", "H", "H", "H", "H", "H"],
 "positions": [[-2.092, 0.808, -3.204], [-1.358, -0.013, -2.438], [-0.771, 0.287, -1.22], [-0.806, 1.673, -0.811], [0.485, -0.388, -0.942], [0.74, -0.552, 0.535], [-0.274, -1.004, 1.379], [-0.031, -1.193, 2.733], [1.232, -0.934, 3.261], [2.245, -0.479, 2.427], [1.997, -0.286, 1.071], [-2.555, 0.417, -4.095], [-2.26, 1.845, -2.96], [-1.212, -1.042, -2.742], [-0.368, 1.764, 0.179], [-2.148, 2.119, -0.753], [-0.256, 2.319, -1.508], [0.437, -1.372, -1.411], [1.332, 0.142, -1.398], [-1.255, -1.194, 0.965], [-0.824, -1.543, 3.379], [1.421, -1.081, 4.315], [3.226, -0.268, 2.83], [2.785, 0.076, 0.423]],
 "displacements": [[0.0, 0.0, 0.0], [0.0, 0.0, 0.0], [0.0, 0.0, 0.0], [0.0, 0.0, 0.0], [0.0, 0.0, 0.0], [0.0, 0.0, 0.0], [0.0, 0.0, 0.0], [0.0, 0.0, 0.0], [0.0, 0.0, 0.0], [0.0, 0.0, 0.0], [0.0, 0.0, 0.0], [0.0, 0.0, 0.0], [0.0, 0.0, 0.0], [0.0, 0.0, 0.0], [0.0, 0.0, 0.0], [-0.31, 0.103, 0.014], [0.0, 0.0, 0.0], [0.0, 0.0, 0.0], [0.0, 0.0, 0.0], [0.0, 0.0, 0.0], [0.0, 0.0, 0.0], [0.0, 0.0, 0.0], [0.0, 0.0, 0.0], [0.0, 0.0, 0.0]],
 "forces": [[4.0, 13.0, 8.0], [-38.0, 14.0, -58.0], [-301.0, 363.0, -16.0], [-3403.0, 875.0, 116.0], [59.0, 23.0, 103.0], [35.0, -3.0, 30.0], [1.0, 5.0, -12.0], [18.0, -1.0, 17.0], [4.0, 7.0, 7.0], [-9.0, 1.0, -20.0], [-45.0, -20.0, 8.0], [0.0, -21.0, -12.0], [19.0, -28.0, -6.0], [7.0, -1.0, 2.0], [-236.0, 58.0, 49.0], [4247.0, -1392.0, -155.0], [-348.0, 93.0, -23.0], [-24.0, 12.0, -9.0], [8.0, -6.0, -11.0], [-9.0, 0.0, 0.0], [-9.0, -2.0, 0.0], [-8.0, 2.0, -17.0], [11.0, 2.0, 9.0], [18.0, 8.0, -7.0]],
 "work": [[0.0], [0.0], [0.0], [0.0], [0.0], [0.0], [0.0], [0.0], [0.0], [0.0], [0.0], [0.0], [0.0], [0.0], [0.0], [731.0], [0.0], [0.0], [0.0], [0.0], [0.0], [0.0], [0.0], [0.0]]}

Sum of the work: 731 meV. Energy above the relaxed shape: 992 meV

# O=C(O)OCC1CCC1

{"atoms": ["O", "C", "O", "O", "C", "C", "C", "C", "C", "H", "H", "H", "H", "H", "H", "H", "H", "H", "H"],
 "positions": [[2.936, -1.723, -1.238], [2.101, -1.704, -0.055], [2.555, -2.359, 1.111], [1.051, -0.787, 0.251], [0.583, 0.046, -0.969], [-0.394, 0.56, -0.636], [-0.433, 1.623, 0.65], [-1.864, 1.319, 1.109], [-1.716, -0.203, 0.121], [3.098, -2.943, 0.951], [1.783, 0.412, -1.483], [0.467, -0.952, -1.84], [-0.823, 1.286, -1.575], [0.226, 1.147, 1.26], [-0.168, 2.74, 0.331], [-2.574, 2.012, 0.415], [-2.191, 1.136, 1.95], [-2.665, -0.379, -0.66], [-1.301, -0.98, 0.563]],
 "displacements": [[0.187, 0.099, -0.11], [-0.049, -0.016, 0.04], [0.104, -0.046, 0.059], [-0.046, 0.127, 0.136], [-0.078, 0.221, 0.074], [0.14, -0.085, 0.009], [0.011, 0.037, 0.071], [0.047, 0.095, 0.212], [0.026, -0.16, 0.092], [-0.119, -0.081, 0.095], [0.298, -0.039, -0.098], [0.05, -0.068, -0.006], [0.039, 0.083, -0.052], [-0.006, -0.029, -0.067], [0.03, 0.11, -0.067], [0.027, 0.082, -0.022], [-0.008, 0.047, 0.009], [-0.093, -0.032, -0.055], [0.112, -0.091, -0.067]],
 "forces": [[-5762.0, -44.0, 6918.0], [4456.0, 1861.0, -3010.0], [-10882.0, 10926.0, 460.0], [3664.0, -3331.0, -1243.0], [23536.0, -15388.0, -9652.0], [-23549.0, 15407.0, 5917.0], [-912.0, 1694.0, -2888.0], [1897.0, 295.0, -13539.0], [-2619.0, 6746.0, -4234.0], [8812.0, -9137.0, -3280.0], [-3802.0, -88.0, 1689.0], [-23.0, 2758.0, 2051.0], [907.0, -2136.0, 2258.0], [2245.0, -467.0, 2172.0], [-411.0, -2464.0, 1050.0], [1266.0, -1771.0, 2003.0], [-2682.0, -1273.0, 8609.0], [2684.0, 136.0, 2318.0], [1177.0, -3725.0, 2403.0]],
 "work": [[921.0], [184.0], [804.0], [380.0], [2975.0], [2277.0], [76.0], [1377.0], [768.0], [310.0], [648.0], [100.0], [130.0], [73.0], [177.0], [78.0], [-20.0], [191.0], [-155.0]]}

Sum of the work: 11294 meV. Energy above the relaxed shape: 11070 meV